## Conformers (calculated, gas phase, atoms numbered as in the SMILES, hydrogens last, machine-learned potential, ±0.004 eV)

### CC[C@H](CC=O)c1ccccc1

conformer: shape | energy above the lowest (eV)
- 1: C1-C2-C3-C4 -174°; C2-C3-C4-C5 73°; C3-C4-C5-O6 6°; C2-C3-C7-C8 61° | 0.000
- 2: C1-C2-C3-C4 -178°; C2-C3-C4-C5 163°; C3-C4-C5-O6 -12°; C2-C3-C7-C8 -127° | 0.008
- 3: C1-C2-C3-C4 -175°; C2-C3-C4-C5 66°; C3-C4-C5-O6 -123°; C2-C3-C7-C8 63° | 0.029
- 4: C1-C2-C3-C4 -65°; C2-C3-C4-C5 177°; C3-C4-C5-O6 -112°; C2-C3-C7-C8 -119° | 0.065
- 5: C1-C2-C3-C4 64°; C2-C3-C4-C5 175°; C3-C4-C5-O6 137°; C2-C3-C7-C8 -81° | 0.067

### NC(=O)[C@@H]1C=C[C@H](Br)C=C1

- 1: H11-N1-C2-O3 8°; N1-C2-C4-C5 79° | 0.000
- 2: H11-N1-C2-O3 -171°; N1-C2-C4-C5 -168° | 0.181

### NC(=O)[C@@H]1C=C[C@@H](Br)C=C1

- 1: H11-N1-C2-O3 -6°; N1-C2-C4-C5 26° | 0.000
- 2: H11-N1-C2-O3 170°; N1-C2-C4-C5 -74° | 0.079